Bond strengths, calculated (gas phase, 298.15 K, machine-learned potential, ±0.5 kcal/mol):

**CC(C)(C)CP(=O)(O)O**

| bond | radicals formed | bond dissociation enthalpy (kcal/mol) |
| --- | --- | --- |
| C-C | [CH3] + C[C](C)CP(=O)(O)O | 85.3 |
| C-C | C[C](C)C + [CH2]P(=O)(O)O | 86.6 |
| C-P | [CH2]C(C)(C)C + O=[P](O)O | 92.0 |
| C-H | CC(C)(C)[CH]P(=O)(O)O + [H] | 99.1 |
| C-H | [CH2]C(C)(C)CP(=O)(O)O + [H] | 102.2 |
| O-H | CC(C)(C)CP([O])(=O)O + [H] | 114.6 |
| O-P | CC(C)(C)C[P](=O)O + [OH] | 120.5 |

**O=C(CF)c1cccc(S)c1**

| bond | radicals formed | bond dissociation enthalpy (kcal/mol) |
| --- | --- | --- |
| S-H | O=C(CF)c1cccc([S])c1 + [H] | 81.2 |
| C-C | O=[C]c1cccc(S)c1 + [CH2]F | 81.8 |
| C-S | O=C(CF)c1c[c]ccc1 + [SH] | 87.7 |
| C-H | O=C([CH]F)c1cccc(S)c1 + [H] | 90.7 |
| C-C | O=[C]CF + Sc1c[c]ccc1 | 97.4 |
| C-F | [CH2]C(=O)c1cccc(S)c1 + [F] | 102.4 |
| C-H | O=C(CF)c1[c]ccc(S)c1 + [H] | 112.4 |
| C-H | O=C(CF)c1[c]c(S)ccc1 + [H] | 112.6 |
| C-H | O=C(CF)c1c[c]cc(S)c1 + [H] | 113.1 |
| C-H | O=C(CF)c1cc[c]c(S)c1 + [H] | 113.5 |

**CCCC(=O)N(C)Cc1ccco1**

| bond | radicals formed | bond dissociation enthalpy (kcal/mol) |
| --- | --- | --- |
| C-N | CCCC(=O)[N]C + [CH2]c1ccco1 | 73.9 |
| C-H | CCCC(=O)N(C)[CH]c1ccco1 + [H] | 83.6 |
| C-C | [CH2]CC + CN([C]=O)Cc1ccco1 | 85.8 |
| C-C | [CH2]C + [CH2]C(=O)N(C)Cc1ccco1 | 85.9 |
| C-C | [CH3] + [CH2]CC(=O)N(C)Cc1ccco1 | 89.6 |
| C-N | CCCC(=O)[N]Cc1ccco1 + [CH3] | 90.2 |
| C-N | CCC[C]=O + C[N]Cc1ccco1 | 91.7 |
| C-H | [CH2]N(Cc1ccco1)C(=O)CCC + [H] | 92.3 |
| C-H | CC[CH]C(=O)N(C)Cc1ccco1 + [H] | 94.6 |
| C-H | C[CH]CC(=O)N(C)Cc1ccco1 + [H] | 98.6 |
| C-H | [CH2]CCC(=O)N(C)Cc1ccco1 + [H] | 101.3 |
| C-C | [CH2]N(C)C(=O)CCC + [c]1ccco1 | 104.8 |
| C-H | CCCC(=O)N(C)Cc1cc[c]o1 + [H] | 119.6 |
| C-H | CCCC(=O)N(C)Cc1c[c]co1 + [H] | 119.7 |
| C-H | CCCC(=O)N(C)Cc1[c]cco1 + [H] | 120.4 |